Bond dissociation enthalpy by substituent (calculated, gas phase, 298.15 K, from a machine-learned potential, ±0.02 eV)

| substituent | molecule | product | bond dissociation enthalpy (eV) |
| --- | --- | --- | --- |
| hydroxy | Cc1ccc2cccc(O)c2c1 | Cc1ccc2cc[c]c(O)c2c1 + [H] | 4.921 |
| vinyl | C=Cc1cccc2ccc(C)cc12 | C=Cc1[c]ccc2ccc(C)cc12 + [H] | 4.884 |
| cyano | Cc1ccc2cccc(C#N)c2c1 | Cc1ccc2cc[c]c(C#N)c2c1 + [H] | 4.961 |
| phenyl | Cc1ccc2cccc(-c3ccccc3)c2c1 | Cc1ccc2cc[c]c(-c3ccccc3)c2c1 + [H] | 4.873 |
| methylthio | CSc1cccc2ccc(C)cc12 | CSc1[c]ccc2ccc(C)cc12 + [H] | 4.906 |
| carboxy | Cc1ccc2cccc(C(=O)O)c2c1 | Cc1ccc2cc[c]c(C(=O)O)c2c1 + [H] | 4.898 |
| H | Cc1ccc2ccccc2c1 | Cc1ccc2cc[c]cc2c1 + [H] | 4.886 |
| acetamido | CC(=O)Nc1cccc2ccc(C)cc12 | CC(=O)Nc1[c]ccc2ccc(C)cc12 + [H] | 4.895 |

| substituent | molecule | product | bond dissociation enthalpy (eV) |
| --- | --- | --- | --- |
| tert-butyl | CC(C)(C)C(N)CCCl | CC(C)(C)C([NH])CCCl + [H] | 4.344 |
| dimethylamino | CN(C)C(N)CCCl | CN(C)C([NH])CCCl + [H] | 4.367 |
| benzyl | NC(CCCl)Cc1ccccc1 | [NH]C(CCCl)Cc1ccccc1 + [H] | 4.344 |
| H | NCCCCl | [NH]CCCCl + [H] | 4.304 |
| methoxymethyl | COCC(N)CCCl | COCC([NH])CCCl + [H] | 4.387 |
| 4-methoxyphenyl | COc1ccc(C(N)CCCl)cc1 | COc1ccc(C([NH])CCCl)cc1 + [H] | 4.364 |

| substituent | molecule | product | bond dissociation enthalpy (eV) |
| --- | --- | --- | --- |
| fluoro | Oc1cnc(F)cn1 | Oc1[c]nc(F)cn1 + [H] | 4.753 |
| carbamoyl | NC(=O)c1cnc(O)cn1 | NC(=O)c1cnc(O)[c]n1 + [H] | 4.718 |
| trifluoromethyl | Oc1cnc(C(F)(F)F)cn1 | Oc1[c]nc(C(F)(F)F)cn1 + [H] | 4.723 |
| acetoxy | CC(=O)Oc1cnc(O)cn1 | CC(=O)Oc1cnc(O)[c]n1 + [H] | 4.732 |
| benzyl | Oc1cnc(Cc2ccccc2)cn1 | Oc1[c]nc(Cc2ccccc2)cn1 + [H] | 4.672 |
| cyano | N#Cc1cnc(O)cn1 | N#Cc1cnc(O)[c]n1 + [H] | 4.720 |
| vinyl | C=Cc1cnc(O)cn1 | C=Cc1cnc(O)[c]n1 + [H] | 4.658 |
| methoxycarbonyl | COC(=O)c1cnc(O)cn1 | COC(=O)c1cnc(O)[c]n1 + [H] | 4.685 |